**Computed conformers (gas phase, atoms numbered as in the SMILES, hydrogens last, from a machine-learned potential, ±0.004 eV)**

C=C[C@@H](OC/C=C/C(F)(F)F)C1CC1:

conformer: shape | relative energy (eV)
- 1: C1-C2-C3-O4 122°; C2-C3-O4-C5 -69°; C3-O4-C5-C6 -180°; O4-C5-C6-C7 0°; C6-C7-C8-F9 120° | 0.000
- 2: C1-C2-C3-O4 120°; C2-C3-O4-C5 -71°; C3-O4-C5-C6 -180°; O4-C5-C6-C7 -1°; C6-C7-C8-F9 121° | 0.000
- 3: C1-C2-C3-O4 120°; C2-C3-O4-C5 -75°; C3-O4-C5-C6 -86°; O4-C5-C6-C7 -9°; C6-C7-C8-F9 120° | 0.006
- 4: C1-C2-C3-O4 -138°; C2-C3-O4-C5 70°; C3-O4-C5-C6 -171°; O4-C5-C6-C7 0°; C6-C7-C8-F9 117° | 0.058

C=C[C@@H](OC/C=C\C(F)(F)F)C1CC1:

- 1: C1-C2-C3-O4 120°; C2-C3-O4-C5 -75°; C3-O4-C5-C6 -78°; O4-C5-C6-C7 139°; C6-C7-C8-F9 -71° | 0.000
- 2: C1-C2-C3-O4 119°; C2-C3-O4-C5 -72°; C3-O4-C5-C6 -179°; O4-C5-C6-C7 148°; C6-C7-C8-F9 47° | 0.018
- 3: C1-C2-C3-O4 126°; C2-C3-O4-C5 -74°; C3-O4-C5-C6 -78°; O4-C5-C6-C7 138°; C6-C7-C8-F9 51° | 0.039

C=C[C@@H](OC/C=C/C(F)(F)F)[S@@](C)=O:

- 1: C1-C2-C3-O4 -14°; C2-C3-O4-C5 -149°; C3-O4-C5-C6 81°; O4-C5-C6-C7 5°; C6-C7-C8-F9 121° | 0.000
- 2: C1-C2-C3-O4 -2°; C2-C3-O4-C5 -92°; C3-O4-C5-C6 -83°; O4-C5-C6-C7 -6°; C6-C7-C8-F9 -121° | 0.026
- 3: C1-C2-C3-O4 134°; C2-C3-O4-C5 -152°; C3-O4-C5-C6 178°; O4-C5-C6-C7 2°; C6-C7-C8-F9 3° | 0.033
- 4: C1-C2-C3-O4 -12°; C2-C3-O4-C5 -150°; C3-O4-C5-C6 -177°; O4-C5-C6-C7 4°; C6-C7-C8-F9 -119° | 0.034

C=C[C@@H](OC/C=C/C(F)(F)F)[S@](C)=O:

- 1: C1-C2-C3-O4 2°; C2-C3-O4-C5 -153°; C3-O4-C5-C6 -179°; O4-C5-C6-C7 2°; C6-C7-C8-F9 1° | 0.000
- 2: C1-C2-C3-O4 -1°; C2-C3-O4-C5 -150°; C3-O4-C5-C6 72°; O4-C5-C6-C7 -124°; C6-C7-C8-F9 0° | 0.019
- 3: C1-C2-C3-O4 -6°; C2-C3-O4-C5 -89°; C3-O4-C5-C6 -82°; O4-C5-C6-C7 -4°; C6-C7-C8-F9 -119° | 0.020
- 4: C1-C2-C3-O4 157°; C2-C3-O4-C5 -155°; C3-O4-C5-C6 175°; O4-C5-C6-C7 -1°; C6-C7-C8-F9 -1° | 0.034
- 5: C1-C2-C3-O4 -1°; C2-C3-O4-C5 -156°; C3-O4-C5-C6 -142°; O4-C5-C6-C7 108°; C6-C7-C8-F9 120° | 0.045